# Conformers of CC#CC/C(O)=C\c1ccc(Cl)cc1 (calculated, gas phase, atoms numbered as in the SMILES, hydrogens last, ±0.004 eV)

| conformer | shape | relative energy (eV) |
| --- | --- | --- |
| 1 | C3-C4-C5-O6 -81°; C4-C5-O6-H20 176°; C5-C7-C8-C9 144° | 0.000 |
| 2 | C3-C4-C5-O6 80°; C4-C5-O6-H20 -175°; C5-C7-C8-C9 39° | 0.001 |
| 3 | C3-C4-C5-O6 54°; C4-C5-O6-H20 -25°; C5-C7-C8-C9 -134° | 0.018 |
| 4 | C3-C4-C5-O6 56°; C4-C5-O6-H20 -24°; C5-C7-C8-C9 49° | 0.019 |